**Computed effects of one substituent (gas phase, 298.15 K, from a machine-learned potential, ±0.02 eV)**

**Bond dissociation enthalpy**

substituent	molecule	product	bond dissociation enthalpy (eV)
H	CC(=O)OC(=O)CCC=O	[CH2]C(=O)OC(C)=O + [CH2]C=O	3.485
carboxy	CC(=O)OC(=O)CCC(=O)C(=O)O	[CH2]C(=O)OC(C)=O + [CH2]C(=O)C(=O)O	3.419
4-cyanophenyl	CC(=O)OC(=O)CCC(=O)c1ccc(C#N)cc1	[CH2]C(=O)OC(C)=O + [CH2]C(=O)c1ccc(C#N)cc1	3.551
cyano	CC(=O)OC(=O)CCC(=O)C#N	[CH2]C(=O)OC(C)=O + [CH2]C(=O)C#N	3.469
methylsulfonyl	CC(=O)OC(=O)CCC(=O)S(C)(=O)=O	[CH2]C(=O)OC(C)=O + [CH2]C(=O)S(C)(=O)=O	3.497
methyl	CC(=O)CCC(=O)OC(C)=O	[CH2]C(C)=O + [CH2]C(=O)OC(C)=O	3.568
allyl	C=CCC(=O)CCC(=O)OC(C)=O	[CH2]C(=O)CC=C + [CH2]C(=O)OC(C)=O	3.565
difluoromethyl	CC(=O)OC(=O)CCC(=O)C(F)F	[CH2]C(=O)OC(C)=O + [CH2]C(=O)C(F)F	3.489
tert-butyl	CC(=O)OC(=O)CCC(=O)C(C)(C)C	[CH2]C(=O)OC(C)=O + [CH2]C(=O)C(C)(C)C	3.571

**Deprotonation enthalpy**

substituent	molecule	product	deprotonation enthalpy (eV)
acetyl	CC(=O)CNS(=O)(=O)CBr	CC(=O)C[N-]S(=O)(=O)CBr	14.547
trifluoromethyl	O=S(=O)(CBr)NCC(F)(F)F	O=S(=O)(CBr)[N-]CC(F)(F)F	14.317
vinyl	C=CCNS(=O)(=O)CBr	C=CC[N-]S(=O)(=O)CBr	14.678
cyano	N#CCNS(=O)(=O)CBr	N#CC[N-]S(=O)(=O)CBr	14.153
isopropyl	CC(C)CNS(=O)(=O)CBr	CC(C)C[N-]S(=O)(=O)CBr	14.697
fluoro	O=S(=O)(CBr)NCF	O=S(=O)(CBr)[N-]CF	14.357
methylsulfonyl	CS(=O)(=O)CNS(=O)(=O)CBr	CS(=O)(=O)C[N-]S(=O)(=O)CBr	14.032
ethyl	CCCNS(=O)(=O)CBr	CCC[N-]S(=O)(=O)CBr	14.721
acetamido	CC(=O)NCNS(=O)(=O)CBr	CC(=O)NC[N-]S(=O)(=O)CBr	14.485
cyclopropyl	O=S(=O)(CBr)NCC1CC1	O=S(=O)(CBr)[N-]CC1CC1	14.725
ethynyl	C#CCNS(=O)(=O)CBr	C#CC[N-]S(=O)(=O)CBr	14.596
methylthio	CSCNS(=O)(=O)CBr	CSC[N-]S(=O)(=O)CBr	14.440
H	CNS(=O)(=O)CBr	C[N-]S(=O)(=O)CBr	14.775
amino	NCNS(=O)(=O)CBr	NC[N-]S(=O)(=O)CBr	14.538
methyl	CCNS(=O)(=O)CBr	CC[N-]S(=O)(=O)CBr	14.750
hydroxymethyl	O=S(=O)(CBr)NCCO	O=S(=O)(CBr)[N-]CCO	14.466
formyl	O=CCNS(=O)(=O)CBr	O=CC[N-]S(=O)(=O)CBr	14.404
dimethylamino	CN(C)CNS(=O)(=O)CBr	CN(C)C[N-]S(=O)(=O)CBr	14.610
methoxycarbonyl	COC(=O)CNS(=O)(=O)CBr	COC(=O)C[N-]S(=O)(=O)CBr	14.555
acetoxy	CC(=O)OCNS(=O)(=O)CBr	CC(=O)OC[N-]S(=O)(=O)CBr	14.426

substituent	molecule	product	deprotonation enthalpy (eV)
H	CC(=O)NC(C)=O	[CH2-]C(=O)NC(C)=O	15.615
chloro	CC(=O)NC(=O)CCl	CC(=O)NC(=O)[CH-]Cl	15.223
propynyl	CC#CCC(=O)NC(C)=O	CC#C[CH-]C(=O)NC(C)=O	15.012
2-furyl	CC(=O)NC(=O)Cc1ccco1	CC(=O)NC(=O)[CH-]c1ccco1	14.977
formyl	CC(=O)NC(=O)CC=O	CC(=O)NC(=O)[CH-]C=O	14.124
benzyl	CC(=O)NC(=O)CCc1ccccc1	CC(=O)NC(=O)[CH-]Cc1ccccc1	15.370